Conformers (computed, isolated molecules, atoms numbered as in the SMILES, hydrogens last, from a machine-learned potential, ±0.4 kJ/mol)

C=C(/C=C/C(=O)OC)c1ccc(C(F)(F)F)cc1:

conformer: shape | relative energy (kJ/mol)
1: C1-C2-C3-C4 -180°; C3-C4-C5-O6 0°; C4-C5-O7-C8 180°; C1-C2-C9-C10 -91°; C11-C12-C13-F14 88° | 0.00
2: C1-C2-C3-C4 180°; C3-C4-C5-O6 -180°; C4-C5-O7-C8 180°; C1-C2-C9-C10 90°; C11-C12-C13-F14 31° | 3.31
3: C1-C2-C3-C4 180°; C3-C4-C5-O6 179°; C4-C5-O7-C8 180°; C1-C2-C9-C10 -90°; C11-C12-C13-F14 -88° | 3.41
4: C1-C2-C3-C4 38°; C3-C4-C5-O6 -1°; C4-C5-O7-C8 -180°; C1-C2-C9-C10 -148°; C11-C12-C13-F14 103° | 4.53
5: C1-C2-C3-C4 -38°; C3-C4-C5-O6 -180°; C4-C5-O7-C8 180°; C1-C2-C9-C10 147°; C11-C12-C13-F14 -51° | 7.14

C=C(/C=C\C(=O)OC)c1ccc(C(F)(F)F)cc1:

1: C1-C2-C3-C4 159°; C3-C4-C5-O6 134°; C4-C5-O7-C8 176°; C1-C2-C9-C10 133°; C11-C12-C13-F14 72° | 0.00
2: C1-C2-C3-C4 156°; C3-C4-C5-O6 -44°; C4-C5-O7-C8 -179°; C1-C2-C9-C10 132°; C11-C12-C13-F14 68° | 1.58
3: C1-C2-C3-C4 156°; C3-C4-C5-O6 -42°; C4-C5-O7-C8 -180°; C1-C2-C9-C10 -47°; C11-C12-C13-F14 -159° | 1.96
4: C1-C2-C3-C4 -50°; C3-C4-C5-O6 20°; C4-C5-O7-C8 180°; C1-C2-C9-C10 150°; C11-C12-C13-F14 -20° | 7.22

C=C(/C=C/C(C)(C)C)C(=O)O:

1: C1-C2-C3-C4 177°; C3-C4-C5-C6 121°; C1-C2-C9-O10 173°; C2-C9-O11-H25 179° | 0.00
2: C1-C2-C3-C4 -34°; C3-C4-C5-C6 -123°; C1-C2-C9-O10 -173°; C2-C9-O11-H25 -180° | 0.72
3: C1-C2-C3-C4 170°; C3-C4-C5-C6 120°; C1-C2-C9-O10 -24°; C2-C9-O11-H25 -178° | 5.81
4: C1-C2-C3-C4 160°; C3-C4-C5-C6 0°; C1-C2-C9-O10 -34°; C2-C9-O11-H25 2° | 17.09
5: C1-C2-C3-C4 48°; C3-C4-C5-C6 -123°; C1-C2-C9-O10 17°; C2-C9-O11-H25 4° | 21.10

C=C(/C=C\C(C)(C)C)C(=O)O:

1: C1-C2-C3-C4 59°; C3-C4-C5-C6 -103°; C1-C2-C9-O10 173°; C2-C9-O11-H25 -180° | 0.00
2: C1-C2-C3-C4 65°; C3-C4-C5-C6 20°; C1-C2-C9-O10 -8°; C2-C9-O11-H25 -180° | 0.57
3: C1-C2-C3-C4 -68°; C3-C4-C5-C6 -145°; C1-C2-C9-O10 8°; C2-C9-O11-H25 180° | 0.64

C=C(/C=C/C(C)(C)C)C(=O)OC:

1: C1-C2-C3-C4 177°; C3-C4-C5-C6 121°; C1-C2-C9-O10 159°; C2-C9-O11-C12 177° | 0.00
2: C1-C2-C3-C4 -32°; C3-C4-C5-C6 1°; C1-C2-C9-O10 -173°; C2-C9-O11-C12 -180° | 0.54
3: C1-C2-C3-C4 -38°; C3-C4-C5-C6 121°; C1-C2-C9-O10 3°; C2-C9-O11-C12 -180° | 1.72
4: C1-C2-C3-C4 -171°; C3-C4-C5-C6 122°; C1-C2-C9-O10 25°; C2-C9-O11-C12 177° | 4.64

C=C(/C=C/C(C)(C)C)CN:

1: C1-C2-C3-C4 180°; C3-C4-C5-C6 0°; C1-C2-C9-N10 0°; C2-C9-N10-H26 59° | 0.00
2: C1-C2-C3-C4 174°; C3-C4-C5-C6 120°; C1-C2-C9-N10 107°; C2-C9-N10-H26 -59° | 0.33
3: C1-C2-C3-C4 177°; C3-C4-C5-C6 117°; C1-C2-C9-N10 -114°; C2-C9-N10-H26 177° | 3.26
4: C1-C2-C3-C4 174°; C3-C4-C5-C6 121°; C1-C2-C9-N10 106°; C2-C9-N10-H26 55° | 6.12
5: C1-C2-C3-C4 41°; C3-C4-C5-C6 122°; C1-C2-C9-N10 -116°; C2-C9-N10-H26 55° | 9.12